## Geometry, computed (gas phase, Å, at the energy minimum)

35
C13H18O4
H -2.3787 0.8298 -0.0531
C 1.4210 -1.0671 -2.3167
H 2.6278 0.0574 -3.8571
H 0.5742 -1.4195 3.3952
C -2.2118 0.5395 2.0611
O 2.9349 -2.7075 -2.1428
O -0.4842 -0.5701 -0.9123
O -0.2970 2.3483 -0.4352
H 4.3401 -2.0398 -3.5036
C -1.6733 -0.8815 1.8230
H -1.7310 1.0142 2.9185
H -3.2833 0.5095 2.2550
H 1.7778 -0.6923 2.3323
H -1.1008 4.2128 0.0210
C 0.7287 -0.6621 2.6272
H 1.2284 -2.8322 -0.9693
C -1.8966 1.3075 0.8079
H 0.0228 -1.9507 1.0850
O -2.2012 2.6968 0.8124
C 0.1856 -0.2451 -2.1205
H 0.5381 0.3084 3.0831
H 1.2211 0.0139 0.0903
C -0.4114 1.3515 0.5712
C -1.4247 3.2090 -0.2488
H 0.4280 0.8188 -2.1491
H -2.2560 -1.3376 1.0207
H 0.0791 1.7062 1.4851
H -1.8261 -1.4922 2.7140
C 1.7336 -2.2366 -1.7062
H -0.5308 -0.4450 -2.9173
H -1.9922 3.2170 -1.1831
C -0.1839 -0.9368 1.4346
C 0.1373 -0.0198 0.2393
C 3.3900 -1.8139 -3.0569
C 2.5146 -0.7909 -3.2049

Structure: C[C@H]1CC[C@H]2OCO[C@@H]2[C@@H]1OCc1ccoc1

35
C13H18O4
C -1.7608 -2.9064 0.8023
H 2.2237 -1.5697 2.3118
C -0.3746 0.3546 0.0120
C 3.9352 0.9464 1.4079
H 4.9182 1.2667 1.1173
H -0.1547 2.8641 -2.3711
C 0.3526 0.7835 2.2489
H -2.6749 -3.0234 1.3866
O -0.3585 1.2528 1.1043
H -1.7743 1.6239 -0.9448
H 0.3293 2.9082 -0.6711
H -1.4429 0.9030 -3.2563
H -0.0823 -0.0978 -2.8001
H -1.0945 -3.7579 0.9458
H 2.5600 2.6305 1.3671
O -2.1323 -2.7687 -0.5611
O -1.0524 -1.7364 1.1922
C 2.5059 -0.5660 2.0499
H -2.3549 -0.3528 0.3709
H 1.1506 1.8240 -1.7967
C 1.8065 0.5932 1.9763
H -0.3739 -1.9623 -1.2800
H 0.2033 1.5592 2.9978
C 2.7512 1.5871 1.5475
H -0.0820 -0.1462 2.6174
C -1.0508 0.2770 -2.4540
C -1.3997 -1.6506 -1.0385
O 3.8089 -0.3735 1.7140
H -2.0375 -1.5507 -3.0954
C 0.1849 2.2585 -1.5308
H -2.9954 -0.5816 -1.9733
C -1.3590 -0.7757 0.1864
C -1.9840 -0.9160 -2.2116
C -0.8208 1.1593 -1.2181
H 0.6297 -0.0563 -0.1538

Structure: C[C@H]1CC[C@@H]2OCO[C@H]2[C@@H]1OCc1ccoc1

35
C11H20ClNOS
Cl -3.3192 0.0661 -0.5843
C 0.1637 -1.5135 -1.9958
H -1.3227 -2.1560 -0.5401
S 1.2821 -1.5071 0.5879
H -0.6094 2.4017 -0.1585
H -2.0291 3.5598 1.5567
H -0.1586 2.1014 2.8097
O 3.7163 -2.3815 -1.0853
H 0.6743 3.1560 1.6757
C -1.5239 -0.0202 -0.7813
C 1.2913 -2.0783 -1.1385
H 1.3803 0.4329 2.4711
H -1.9765 -1.6292 -2.0745
H -2.5422 1.9935 2.1664
C -2.1941 2.5185 1.2766
C -0.8308 0.3950 0.5323
N -1.2969 -0.3070 1.7132
H 1.1774 -3.1603 -1.0447
C 0.2474 2.1618 1.8014
H 0.4591 -0.5292 -2.3706
H 2.6598 -2.2122 -2.7872
C 1.2774 1.0448 1.5768
C -1.2124 -1.4113 -1.3307
H -1.2995 0.7214 -1.5496
H 2.2678 1.4127 1.3138
H 1.0481 0.5942 -0.5229
C 2.6424 -1.7928 -1.7802
C 0.7028 0.1968 0.4336
H -1.0296 -1.2832 1.6666
H 0.0864 -2.1516 -2.8782
H -2.9783 2.4896 0.5258
H 2.7733 -0.7069 -1.8666
C -0.8830 1.9223 0.7884
H -2.3062 -0.2646 1.7703
H 3.6626 -2.0635 -0.1774

Structure: C[C@H]1CC[C@H]2S[C@H](CO)CC[C@@H](Cl)[C@]12N